# Proton affinities (calculated, isolated molecules, 298.15 K, machine-learned potential, ±1.8 kJ/mol)

## CC(C)COC=O

ion formed: atom; proton affinity (kJ/mol)
- CC(C)COC=[OH+]: O; 803.9
- CC(C)C[OH+]C=O: O; 729.6

## CN(C)COC=O

- C[NH+](C)COC=O: N; 924.3

## COC(=O)COC=O

- COC(=[OH+])COC=O: O; 829.0
- COC(=O)COC=[OH+]: O; 799.6